Tautomers, computed (isolated molecules, 298.15 K, machine-learned potential, ±0.02 eV)

tautomer A: tautomer B | ΔH (A to B) (eV) | ΔG (A to B) (eV)
C#CCNC(O)=NCC#N: C#CCNC(=O)NCC#N | -0.638 | -0.642
C#CCN=C(O)NCC#N: C#CCNC(=O)NCC#N | -0.613 | -0.635